## Conformers, calculated (isolated molecules, atoms numbered as in the SMILES, hydrogens last, ±0.4 kJ/mol)

### CC(=O)CC/C=C/F

| conformer | shape | energy above the lowest (kJ/mol) |
| --- | --- | --- |
| 1 | C1-C2-C4-C5 161°; C2-C4-C5-C6 -74°; C4-C5-C6-C7 105° | 0.00 |
| 2 | C1-C2-C4-C5 170°; C2-C4-C5-C6 -67°; C4-C5-C6-C7 -116° | 0.07 |
| 3 | C1-C2-C4-C5 180°; C2-C4-C5-C6 -178°; C4-C5-C6-C7 -118° | 1.17 |
| 4 | C1-C2-C4-C5 180°; C2-C4-C5-C6 -180°; C4-C5-C6-C7 0° | 4.00 |
| 5 | C1-C2-C4-C5 -50°; C2-C4-C5-C6 -64°; C4-C5-C6-C7 -4° | 5.82 |

### CC(=O)CC/C=C\F

| conformer | shape | energy above the lowest (kJ/mol) |
| --- | --- | --- |
| 1 | C1-C2-C4-C5 -174°; C2-C4-C5-C6 67°; C4-C5-C6-C7 111° | 0.00 |
| 2 | C1-C2-C4-C5 -176°; C2-C4-C5-C6 -177°; C4-C5-C6-C7 -112° | 3.05 |
| 3 | C1-C2-C4-C5 54°; C2-C4-C5-C6 59°; C4-C5-C6-C7 -121° | 4.04 |
| 4 | C1-C2-C4-C5 162°; C2-C4-C5-C6 -68°; C4-C5-C6-C7 -2° | 5.42 |
| 5 | C1-C2-C4-C5 88°; C2-C4-C5-C6 177°; C4-C5-C6-C7 112° | 6.85 |

### C=C[C@@H](N/C=C/[C@H]1CO1)B(O)O

| conformer | shape | energy above the lowest (kJ/mol) |
| --- | --- | --- |
| 1 | C1-C2-C3-N4 128°; C2-C3-N4-C5 -168°; C3-N4-C5-C6 -13°; C5-C6-C7-C8 156°; C2-C3-B10-O11 86° | 0.00 |
| 2 | C1-C2-C3-N4 -11°; C2-C3-N4-C5 -80°; C3-N4-C5-C6 15°; C5-C6-C7-C8 159°; C2-C3-B10-O11 36°; hydrogen bond N4-H···O12 2.22 Å | 4.33 |
| 3 | C1-C2-C3-N4 126°; C2-C3-N4-C5 179°; C3-N4-C5-C6 15°; C5-C6-C7-C8 157°; C2-C3-B10-O11 95° | 16.33 |
| 4 | C1-C2-C3-N4 130°; C2-C3-N4-C5 -176°; C3-N4-C5-C6 -9°; C5-C6-C7-C8 157°; C2-C3-B10-O11 101° | 23.73 |
| 5 | C1-C2-C3-N4 131°; C2-C3-N4-C5 177°; C3-N4-C5-C6 15°; C5-C6-C7-C8 160°; C2-C3-B10-O11 101° | 25.41 |

### Cc1cccc(C#N)c1OCC(F)(F)F

| conformer | shape | energy above the lowest (kJ/mol) |
| --- | --- | --- |
| 1 | C6-C9-O10-C11 -64°; C9-O10-C11-C12 -91°; O10-C11-C12-F13 -177° | 0.00 |
| 2 | C6-C9-O10-C11 53°; C9-O10-C11-C12 130°; O10-C11-C12-F13 59° | 1.03 |

### O=C(Nc1cccnc1)N[C@@H]1C[C@@H]2CCCC[C@@H]2O1

| conformer | shape | energy above the lowest (kJ/mol) |
| --- | --- | --- |
| 1 | O1-C2-N3-C4 0°; C2-N3-C4-C5 -10°; O1-C2-N10-C11 153°; C2-N10-C11-C12 -171°; C12 on C13 axial; O19 on C18 equatorial; hydrogen bond N3-H···O19 1.99 Å | 0.00 |
| 2 | O1-C2-N3-C4 0°; C2-N3-C4-C5 162°; O1-C2-N10-C11 153°; C2-N10-C11-C12 -170°; C12 on C13 axial; O19 on C18 equatorial; hydrogen bond N3-H···O19 1.99 Å | 5.73 |
| 3 | O1-C2-N3-C4 3°; C2-N3-C4-C5 -15°; O1-C2-N10-C11 13°; C2-N10-C11-C12 -76°; C12 on C13 axial; O19 on C18 equatorial | 12.41 |
| 4 | O1-C2-N3-C4 3°; C2-N3-C4-C5 -22°; O1-C2-N10-C11 16°; C2-N10-C11-C12 -158°; C12 on C13 axial; O19 on C18 equatorial | 12.96 |
| 5 | O1-C2-N3-C4 176°; C2-N3-C4-C5 52°; O1-C2-N10-C11 -2°; C2-N10-C11-C12 -74°; C12 on C13 equatorial; O19 on C18 axial | 13.01 |

### O=C(Nc1cccnc1)N[C@@H]1C[C@@H]2CCCC[C@H]2O1

| conformer | shape | energy above the lowest (kJ/mol) |
| --- | --- | --- |
| 1 | O1-C2-N3-C4 -1°; C2-N3-C4-C5 -8°; O1-C2-N10-C11 153°; C2-N10-C11-C12 -171°; C12 on C13 equatorial; O19 on C18 equatorial; hydrogen bond N3-H···O19 2.00 Å | 0.00 |
| 2 | O1-C2-N3-C4 0°; C2-N3-C4-C5 162°; O1-C2-N10-C11 152°; C2-N10-C11-C12 -169°; C12 on C13 equatorial; O19 on C18 equatorial; hydrogen bond N3-H···O19 2.01 Å | 5.77 |
| 3 | O1-C2-N3-C4 5°; C2-N3-C4-C5 7°; O1-C2-N10-C11 -146°; C2-N10-C11-C12 54°; C12 on C13 equatorial; O19 on C18 equatorial; hydrogen bond N3-H···O19 1.99 Å | 10.87 |
| 4 | O1-C2-N3-C4 -1°; C2-N3-C4-C5 9°; O1-C2-N10-C11 -13°; C2-N10-C11-C12 62°; C12 on C13 equatorial; O19 on C18 equatorial | 13.96 |